Conformers (calculated, gas phase, atoms numbered as in the SMILES, hydrogens last, machine-learned potential, ±0.004 eV)

CC(C)(C)[C@H](O)Cc1ccc(NN)cc1C[C@]12CCC[C@H]1CCO2

{"conformer": "1", "shape": "C1-C2-C5-O6 -175°; C2-C5-O6-H35 -177°; C2-C5-C7-C8 -176°; C5-C7-C8-C9 -95°; C10-C11-N12-N13 -26°", "delta_e_ev": 0.000}
{"conformer": "2", "shape": "C1-C2-C5-O6 -58°; C2-C5-O6-H35 -176°; C2-C5-C7-C8 -177°; C5-C7-C8-C9 -97°; C10-C11-N12-N13 -25°", "delta_e_ev": 0.027}
{"conformer": "3", "shape": "C1-C2-C5-O6 -175°; C2-C5-O6-H35 -178°; C2-C5-C7-C8 -175°; C5-C7-C8-C9 -94°; C10-C11-N12-N13 -23°", "delta_e_ev": 0.123}
{"conformer": "4", "shape": "C1-C2-C5-O6 65°; C2-C5-O6-H35 -176°; C2-C5-C7-C8 -174°; C5-C7-C8-C9 -96°; C10-C11-N12-N13 -24°", "delta_e_ev": 0.125}
{"conformer": "5", "shape": "C1-C2-C5-O6 -62°; C2-C5-O6-H35 -177°; C2-C5-C7-C8 169°; C5-C7-C8-C9 56°; C10-C11-N12-N13 160°", "delta_e_ev": 0.140}

CC(C)(C)[C@H](O)Cc1ccccc1C(=O)Oc1nnns1

{"conformer": "1", "shape": "C1-C2-C5-O6 176°; C2-C5-O6-H32 48°; C2-C5-C7-C8 61°; C5-C7-C8-C9 -111°; C12-C13-C14-O15 37°", "delta_e_ev": 0.000}
{"conformer": "2", "shape": "C1-C2-C5-O6 52°; C2-C5-O6-H32 164°; C2-C5-C7-C8 60°; C5-C7-C8-C9 -109°; C12-C13-C14-O15 -142°", "delta_e_ev": 0.025}
{"conformer": "3", "shape": "C1-C2-C5-O6 176°; C2-C5-O6-H32 164°; C2-C5-C7-C8 60°; C5-C7-C8-C9 -110°; C12-C13-C14-O15 -139°", "delta_e_ev": 0.025}
{"conformer": "4", "shape": "C1-C2-C5-O6 -66°; C2-C5-O6-H32 -28°; C2-C5-C7-C8 69°; C5-C7-C8-C9 -110°; C12-C13-C14-O15 38°", "delta_e_ev": 0.046}